**Computed geometry (gas phase, Å, at the energy minimum)**

22
C7H13ClO
H 0.704 -2.599 1.368
H 0.998 3.563 -1.170
H 0.857 -1.041 -0.667
H 1.698 -0.306 1.532
H -0.702 3.129 -1.379
Cl 0.438 0.496 3.377
H -0.492 -2.164 2.680
H -1.010 -2.685 -0.809
C 0.113 -1.833 1.850
H 1.556 1.165 -0.743
H -1.378 -0.297 1.300
C -0.182 -0.724 -0.490
H 0.501 2.547 -2.532
C 0.320 2.771 -1.483
C -0.423 -0.707 0.999
O -0.382 0.548 -1.076
H -0.936 -1.672 -2.262
H -2.158 -1.355 -1.026
H 0.367 1.768 0.421
C 0.712 -0.469 1.940
C 0.530 1.539 -0.636
C -1.130 -1.673 -1.192

Structure: CCO[C@H](C)[C@H]1C[C@@H]1Cl